Acidities of O=C(CCO)NCCO (computed, gas phase, 298.15 K, ±2 kJ/mol):

ion formed,atom,deprotonation enthalpy (kJ/mol)
O=C(CCO)[N-]CCO,N,1436.5
O=C(CC[O-])NCCO,O,1465.5
O=C(CCO)NCC[O-],O,1489.3
O=C([CH-]CO)NCCO,C,1502.0